Enthalpies of homolysis of CC(C)CN(N)c1nnnc(F)c1Cl, computed (isolated molecules, 298.15 K, from a machine-learned potential, ±0.03 eV)

bond	radicals formed	enthalpy of homolysis (eV)
C-N	[CH2]C(C)C + N[N]c1nnnc(F)c1Cl	2.549
N-N	CC(C)C[N]c1nnnc(F)c1Cl + amino radical, [NH2]	2.596
C-C	isopropyl radical, C[CH]C + [CH2]N(N)c1nnnc(F)c1Cl	3.544
N-H	CC(C)CN([NH])c1nnnc(F)c1Cl + hydrogen atom, [H]	3.574
C-N	CC(C)C[N]N + Fc1nnn[c]c1Cl	3.672
C-Cl	CC(C)CN(N)c1[c]c(F)nnn1 + chlorine atom, [Cl]	3.826
C-C	methyl radical, [CH3] + C[CH]CN(N)c1nnnc(F)c1Cl	3.863
C-H	CC(C)[CH]N(N)c1nnnc(F)c1Cl + hydrogen atom, [H]	4.063
C-H	C[C](C)CN(N)c1nnnc(F)c1Cl + hydrogen atom, [H]	4.192
C-H	[CH2]C(C)CN(N)c1nnnc(F)c1Cl + hydrogen atom, [H]	4.418
C-F	CC(C)CN(N)c1nnn[c]c1Cl + fluorine atom, [F]	5.376